Calculated heats of reaction (isolated molecules, 298.15 K, ±3 kJ/mol)

reaction: type | reaction enthalpy (kJ/mol) | ΔG (kJ/mol) | log10 K
- OCC1(F)CCC(S)C1 + chlorine, ClCl → OCC1(F)CCC(S)C1Cl + hydrogen chloride, Cl: chlorination of a saturated carbon | -123.1 | -117.7 | 20.6
- CC(=O)OC=CC=CC1CCC1 + ethylene, C=C → CC(=O)OC1C=CC(C2CCC2)CC1: Diels-Alder reaction with ethylene | -168.8 | -108.2 | 19.0